Calculated conformers of N#Cc1cccc(C(=O)NCc2ccccc2)c1 (isolated molecules, atoms numbered as in the SMILES, hydrogens last, ±0.4 kJ/mol):

conformer	shape	energy above the lowest (kJ/mol)
1	C6-C7-C8-O9 -24°; C7-C8-N10-C11 -175°; C8-N10-C11-C12 91°; N10-C11-C12-C13 -74°	0.0
2	C6-C7-C8-O9 20°; C7-C8-N10-C11 174°; C8-N10-C11-C12 -90°; N10-C11-C12-C13 78°	0.1
3	C6-C7-C8-O9 24°; C7-C8-N10-C11 -176°; C8-N10-C11-C12 94°; N10-C11-C12-C13 -72°	1.3
4	C6-C7-C8-O9 21°; C7-C8-N10-C11 177°; C8-N10-C11-C12 176°; N10-C11-C12-C13 -81°	2.1
5	C6-C7-C8-O9 -157°; C7-C8-N10-C11 176°; C8-N10-C11-C12 175°; N10-C11-C12-C13 -82°	3.5